## Computed effects of one substituent (gas phase, 298.15 K, ±0.02 eV)

### Bond dissociation enthalpy

| substituent | molecule | product | bond dissociation enthalpy (eV) |
| --- | --- | --- | --- |
| isopropyl | CC(C)c1ccc(C(N)=O)[nH]1 | CC(C)c1c[c]c(C(N)=O)[nH]1 + [H] | 5.134 |
| mercapto | NC(=O)c1ccc(S)[nH]1 | NC(=O)c1[c]cc(S)[nH]1 + [H] | 5.138 |
| methoxycarbonyl | COC(=O)c1ccc(C(N)=O)[nH]1 | COC(=O)c1c[c]c(C(N)=O)[nH]1 + [H] | 5.150 |
| carboxy | NC(=O)c1ccc(C(=O)O)[nH]1 | NC(=O)c1[c]cc(C(=O)O)[nH]1 + [H] | 5.157 |
| trifluoromethyl | NC(=O)c1ccc(C(F)(F)F)[nH]1 | NC(=O)c1[c]cc(C(F)(F)F)[nH]1 + [H] | 5.164 |

| substituent | molecule | product | bond dissociation enthalpy (eV) |
| --- | --- | --- | --- |
| methylthio | CSCC(Cl)[N+](=O)[O-] | CS[CH]C(Cl)[N+](=O)[O-] + [H] | 4.014 |
| chloro | O=[N+]([O-])C(Cl)CCl | O=[N+]([O-])C(Cl)[CH]Cl + [H] | 4.277 |
| methyl | CCC(Cl)[N+](=O)[O-] | C[CH]C(Cl)[N+](=O)[O-] + [H] | 4.319 |
| chloromethyl | O=[N+]([O-])C(Cl)CCCl | O=[N+]([O-])C(Cl)[CH]CCl + [H] | 4.364 |
| H | CC(Cl)[N+](=O)[O-] | [CH2]C(Cl)[N+](=O)[O-] + [H] | 4.465 |

### Deprotonation enthalpy

| substituent | molecule | product | deprotonation enthalpy (eV) |
| --- | --- | --- | --- |
| cyano | CC(=O)c1cc(C#N)n[nH]1 | CC(=O)c1cc(C#N)n[n-]1 | 14.086 |
| methylsulfinyl | CC(=O)c1cc(S(C)=O)n[nH]1 | CC(=O)c1cc(S(C)=O)n[n-]1 | 14.327 |
| bromo | CC(=O)c1cc(Br)n[nH]1 | CC(=O)c1cc(Br)n[n-]1 | 14.428 |
| methoxycarbonyl | COC(=O)c1cc(C(C)=O)[nH]n1 | COC(=O)c1cc(C(C)=O)[n-]n1 | 14.452 |
| aminomethyl | CC(=O)c1cc(CN)n[nH]1 | CC(=O)c1cc(CN)n[n-]1 | 14.721 |